Computed tautomers (gas phase, 298.15 K, from a machine-learned potential, ±2 kJ/mol):

tautomer A                       tautomer B                       ΔH (A to B) (kJ/mol)  ΔG (A to B) (kJ/mol)
NC(O)=C1CC(S)OC1=O               NC(=O)C1CC(S)OC1=O               -40.4                 -41.7
N=C(O)C1=C(O)OC(S)C1             NC(=O)C1CC(S)OC1=O               -110.9                -112.5
NC(=O)C1=C(O)OC(S)C1             NC(=O)C1CC(S)OC1=O               -51.6                 -51.8
N=C(O)C1CC(S)OC1=O               NC(=O)C1CC(S)OC1=O               -54.9                 -56.6
NC(=O)C1CC([N+](=O)[O-])=C(O)O1  NC(=O)C1CC([N+](=O)[O-])C(=O)O1  -42.4                 -43.7
NC(=O)C1CC(=[N+]([O-])O)C(=O)O1  NC(=O)C1CC([N+](=O)[O-])C(=O)O1  -19.7                 -21.1
NC(O)=C1CC(=[N+]([O-])O)C(=O)O1  NC(=O)C1CC([N+](=O)[O-])C(=O)O1  -119.3                -120.1
NC(O)=C1CC([N+](=O)[O-])=C(O)O1  NC(=O)C1CC([N+](=O)[O-])C(=O)O1  -143.0                -143.7
N=C(O)C1CC(c2ccccc2)=C(O)O1      NC(=O)C1CC(c2ccccc2)C(=O)O1      -133.0                -132.6
NC(O)=C1CC(c2ccccc2)C(=O)O1      NC(=O)C1CC(c2ccccc2)C(=O)O1      -107.1                -106.5
N=C(O)C1CC(c2ccccc2)C(=O)O1      NC(=O)C1CC(c2ccccc2)C(=O)O1      -54.1                 -55.3
NC(=O)C1CC(c2ccccc2)=C(O)O1      NC(=O)C1CC(c2ccccc2)C(=O)O1      -82.4                 -82.6
NC1CC(Br)=C(O)O1                 NC1CC(Br)C(=O)O1                 -98.4                 -95.7
N=C1CC(Br)OC1O                   NC1CC(Br)OC1=O                   -71.8                 -72.7
NC1=C(O)OC(Br)C1                 NC1CC(Br)OC1=O                   -99.1                 -96.1
NC1=CC(Br)OC1O                   NC1CC(Br)OC1=O                   -63.2                 -62.0
NC1CC(C(=O)O)=C(O)O1             NC1CC(C(=O)O)C(=O)O1             -38.4                 -38.1
NC1CC(=C(O)O)C(=O)O1             NC1CC(C(=O)O)C(=O)O1             -41.2                 -41.4
NC1CC(C(F)(F)F)=C(O)O1           NC1CC(C(F)(F)F)C(=O)O1           -82.0                 -80.9
N=C1CC(C(F)(F)F)OC1O             NC1CC(C(F)(F)F)OC1=O             -80.7                 -79.7
NC1=C(O)OC(C(F)(F)F)C1           NC1CC(C(F)(F)F)OC1=O             -99.4                 -95.8
NC1=CC(C(F)(F)F)OC1O             NC1CC(C(F)(F)F)OC1=O             -71.7                 -70.8